Calculated electron affinities of radicals (isolated molecules, 298.15 K, machine-learned potential, ±1.8 kJ/mol)

radical	anion	electron affinity (kJ/mol)
[O]N1CCN=N1	[O-]N1CCN=N1	135.7
C#CC[C](C)C#N	C#CC[C-](C)C#N	138.9
N#C[C](Cl)CO	N#C[C-](Cl)CO	214.0
[CH2]C(=O)OOCS	[CH2-]C(=O)OOCS	218.6
[O]CCC1COOC1	[O-]CCC1COOC1	219.0
CCc1cccnc1[O]	CCc1cccnc1[O-]	258.0
[O]C(C=CC=O)C1CC1	O=CC=CC([O-])C1CC1	266.2
CC(=O)OOC[S]	CC(=O)OOC[S-]	269.0
N#CC(Cl)C[O]	N#CC(Cl)C[O-]	280.3
OB(O)C1=N[N]C=N1	OB(O)c1nc[n-]n1	303.2
[O]B(O)c1nc[nH]n1	[O-]B(O)c1nc[nH]n1	307.7
[C]#CCC(C)C#N	[C-]#CCC(C)C#N	326.2